Geometry (calculated, isolated molecules, Å, at the energy minimum)

33
C8H17N7O
N -0.2386 -0.2358 -3.5478
H -3.1606 -0.3005 0.4586
O 2.5781 1.1200 -3.1502
H 2.2606 1.3171 -4.0355
H 1.8215 -1.4353 2.5313
H 0.7268 1.0598 2.4364
C -0.7390 -1.4913 0.9394
C -1.5157 0.8163 1.2840
N 0.5397 0.3484 -0.1744
H 2.1333 -0.6300 1.1446
H 2.2288 -0.8889 -3.5141
N -1.4157 -0.1462 -3.0362
H 2.5287 -0.3889 -1.8242
N -1.3530 0.0987 -1.6997
C 1.1747 1.6715 -0.0714
C -0.0700 0.1447 -1.3992
N 0.6342 -0.0749 -2.5321
C -1.9908 -1.4975 1.8113
H -1.0092 -1.7412 -0.0845
H 1.6405 1.9243 -1.0202
H 1.9493 1.6471 0.6917
H -1.3821 1.3890 2.2032
C -0.2494 -0.0407 1.0318
C 2.0573 -0.1192 -2.7647
H -3.4175 0.1409 2.1484
C -2.6719 -0.1845 1.4255
H 0.4466 2.4493 0.1767
N 0.5920 0.0839 2.2115
H -2.6179 -2.3697 1.6369
H 0.0339 -2.1839 1.2682
H -1.6892 1.5143 0.4683
N 1.8818 -0.5136 2.1222
H -1.7071 -1.4830 2.8641
SMILES: CN(c1nnnn1CO)C1(NN)CCCC1

37
C8H19N6O2PSi
N 0.5408 -0.0917 -0.0397
H -0.2992 2.0631 -3.1965
H 1.0712 0.9594 -3.0261
O -1.7333 -2.4391 -0.3860
H 2.4230 -3.2841 0.2642
H -1.2446 2.5022 0.2620
C -0.5171 -0.5832 2.1443
H -0.0661 -0.8071 3.1087
H 1.6682 -2.3323 1.5515
N 1.2485 3.0621 3.0863
C 3.2821 -0.3824 0.1893
H -1.4473 -0.0364 2.3067
H 4.1325 -1.0367 -0.0061
H -4.0522 -0.7770 -1.7075
O 0.6246 1.7368 3.0053
C 0.3800 1.6003 -2.4784
N 0.4139 0.1918 1.3298
C -2.2568 -1.6038 -1.1067
N -3.5877 -1.3203 -1.0060
C 0.8454 1.3858 1.7498
H -4.1414 -1.9222 -0.4233
N 1.7058 3.2929 1.9549
C 1.6134 -2.5903 0.4927
Si -0.5505 0.6325 -1.1997
H -0.7298 -1.3972 -2.5503
H -2.1174 -0.3353 -2.8509
N 1.4944 2.2980 1.0485
H -2.3429 1.1210 0.4534
C -1.7554 1.6950 -0.2633
P 1.7999 -1.1231 -0.5810
H 0.6619 -3.0729 0.2758
H 3.4779 0.5946 -0.2472
C -1.4802 -0.7652 -2.0749
H 3.1665 -0.2738 1.2688
H -0.7301 -1.5001 1.6060
H -2.4540 2.1529 -0.9664
H 0.9560 2.3857 -1.9879
SMILES: CN(c1nnno1)N(P(C)C)[Si](C)(C)CC(N)=O

21
C4H5N7O3S2
O -0.3108 3.7517 0.9556
H -0.5647 -0.1272 -2.6864
H 1.1828 3.2592 3.0676
N -0.2371 -3.2103 0.2836
C -0.0639 -0.4383 -0.0058
O -1.3847 -3.3480 -1.5934
N -0.7252 -1.2372 -0.9159
N -0.5465 -4.5175 0.0315
H -1.8580 -1.3529 -2.6553
N -1.1952 -4.6811 -1.0122
O 1.8697 3.4151 -0.2030
N 1.7486 3.4315 2.2493
N -0.0013 0.8538 -0.1969
S 0.7393 -0.9447 1.4425
C -0.7703 -2.5714 -0.7284
C 0.6943 1.3799 0.8434
H -2.0306 0.1692 -1.7448
H 2.6612 3.0023 2.2965
C -1.3376 -0.5944 -2.0832
N 1.1614 0.6183 1.7943
S 0.9687 3.1419 0.8609
SMILES: CN(c1nnno1)c1nc(S(N)(=O)=O)ns1

32
C9H12F3N5O2S
N -3.4214 -3.4837 1.0220
H 0.1226 -1.5379 -0.7936
N -1.5366 -0.7759 0.1544
H 2.2999 1.4614 -0.9229
C 1.8723 1.4914 1.9822
H -2.0484 1.0750 1.0176
N -1.2670 -3.0814 0.5772
C 1.8218 0.4874 -0.8656
F -1.0860 2.5789 -2.2586
H 2.8646 -1.0740 0.2385
H 2.2337 1.9591 2.8929
C 0.8456 -0.7366 1.0412
O -0.2636 0.5101 -2.2105
C 0.2976 0.5661 -0.8881
O -2.1845 -4.0553 0.9076
N -3.3307 -2.2532 0.7811
H 1.5577 2.2637 1.2819
H 2.1416 -0.0949 -1.7289
S 0.4344 0.4108 2.3903
N 2.8762 0.6550 1.3784
C -1.9974 -1.9954 0.4951
C 2.2034 -0.2359 0.4451
H -3.3990 0.0678 0.4782
C -0.1238 -0.6872 -0.1471
H -2.4181 0.9160 -0.7172
C -0.3147 1.6718 -2.8739
H 3.3126 0.0982 2.1031
H -0.0732 1.4578 -0.3818
F -0.8181 1.4452 -4.0711
H 0.9039 -1.7399 1.4539
F 0.8887 2.2384 -3.0198
C -2.3941 0.3971 0.2387
SMILES: CN(c1nnon1)[C@@H]1[C@@H]2SCN[C@@H]2C[C@H]1OC(F)(F)F

32
C9H12F3N5O2S
H -1.4943 -1.2359 -0.7054
C -0.9051 -0.7149 0.0449
N 0.1836 -1.4262 -2.7619
H -0.4337 0.6905 -1.5226
F -1.8308 -2.8475 1.4883
O -0.0892 -1.6796 0.7390
H -1.3826 4.2711 0.4663
C -1.3342 1.5387 0.7450
C 2.4966 -0.2579 -0.1899
C -1.7605 0.1106 1.0402
H -2.8262 -0.0623 0.9178
H 2.3485 -0.9105 0.6711
H -1.0109 2.3130 2.5812
F 0.1774 -3.6259 1.6250
H -0.3579 4.3797 1.9165
H -1.8373 1.8864 -0.1631
S 0.6986 3.0653 0.1006
H 0.6539 0.9879 1.2964
C -0.6359 -2.8944 0.8851
C 0.0761 0.3010 -0.6376
N 2.3694 -1.8297 -2.5698
H -1.4810 -0.1738 2.0549
F -0.8207 -3.5165 -0.2801
H 2.6932 0.7566 0.1494
C 0.1472 1.3858 0.4119
N -1.4613 2.5995 1.7188
C 1.2688 -1.1387 -2.0881
O 0.6271 -2.3137 -3.7142
H 3.3547 -0.6047 -0.7557
C -0.7405 3.7186 1.1459
N 1.3383 -0.2495 -1.0714
N 1.9689 -2.5230 -3.5390
SMILES: CN(c1nnon1)[C@@H]1[C@H]2SCN[C@@H]2C[C@@H]1OC(F)(F)F

32
C9H12F3N5O2S
C -2.2993 1.9297 -0.0092
F 0.7791 0.6914 -3.7063
C 0.0465 2.4534 0.1520
F 0.0508 -1.2120 -4.4048
H -0.4561 -2.3407 0.2331
N 1.3059 2.1877 0.3905
N -0.9039 1.5680 -0.2406
H -2.9174 1.3454 -0.6854
H 1.6987 -2.1694 -0.9614
C 0.5870 -0.2880 -1.0850
H -0.3039 -2.6244 3.7826
H -2.6056 1.7240 1.0195
N -0.2219 3.8083 0.2960
N 0.6818 -2.5380 1.9250
F 1.9299 -1.0822 -3.3536
N 0.8597 4.3669 0.6026
O 1.8487 3.4197 0.6700
C 0.3462 -1.7888 0.7361
C -0.2287 -0.4445 1.1743
H -1.2022 -3.3019 2.4034
H 1.2166 0.5540 -1.3539
C 1.3657 -1.3705 -0.3056
S -1.4350 -0.8783 2.4345
H -1.4847 -0.3645 -0.5526
H -2.4389 2.9841 -0.2196
H 1.4259 -2.0598 2.4213
C -0.5996 0.1494 -0.1773
C 0.6786 -0.6091 -3.4126
O -0.0096 -0.8274 -2.2850
C -0.5241 -2.5173 2.7257
H 2.2363 -0.9136 0.1681
H 0.5735 0.1484 1.6182
SMILES: CN(c1nnon1)[C@@H]1[C@H]2SCN[C@@H]2C[C@H]1OC(F)(F)F